# Geometry (calculated, isolated molecules, Å, at the energy minimum)

22
C10H10O2
C -3.71 0.66 1.19
C 0.26 0.54 2.21
C 1.53 0.88 -2.67
H -3.83 0.94 0.15
H -4.23 1.39 1.80
C 1.14 -0.40 -0.88
H -0.16 -1.41 0.45
O 1.05 -1.19 -1.99
O 1.73 -2.24 0.55
H 1.67 -2.74 -0.27
H 1.76 1.71 -3.31
H 0.56 1.16 3.03
C -1.12 0.56 1.85
H 1.55 1.71 -0.57
C 1.43 0.88 -1.24
C 1.30 -0.39 -3.07
C -2.29 0.61 1.55
H 2.21 -0.17 1.89
H 1.27 -0.88 -4.02
C 1.18 -0.20 1.57
H -4.18 -0.31 1.35
C 0.89 -1.10 0.41
SMILES: CC#C/C=C\[C@H](O)c1ccco1

29
C11H12N2O3S
O -3.45 -2.58 3.03
H 4.44 2.35 -2.01
C 2.36 2.47 -1.47
S -3.45 -2.36 1.62
N -2.97 -3.75 0.92
H 0.01 0.90 2.80
C -0.50 0.34 2.03
O 4.11 1.06 -0.50
H 3.42 0.46 -0.19
C -0.13 0.52 0.68
C -2.11 -1.24 1.27
H 2.54 3.22 -0.71
H 0.80 0.92 -3.06
C -1.50 -0.55 2.34
C -0.45 -0.07 -1.67
C 0.90 1.41 0.28
H -2.97 -4.51 1.57
H 2.10 2.98 -2.40
C -0.81 -0.23 -0.31
H 3.49 0.93 -2.48
C 0.54 0.80 -2.02
C 3.65 1.68 -1.69
H -1.82 -0.74 3.35
C 1.23 1.56 -1.04
O -4.60 -1.86 0.94
H -3.45 -3.93 0.05
H 1.41 1.99 1.04
N -1.80 -1.11 0.01
H -0.99 -0.65 -2.40
SMILES: NS(=O)(=O)c1ccc2cc(CCO)ccc2n1

35
C11H15F2N5O2
H 1.32 0.25 -0.58
F 1.17 -3.14 1.28
H -1.23 -1.62 -2.34
N 0.05 -1.92 -0.72
C -0.58 -1.08 -1.66
C 1.56 3.19 -0.62
H 2.31 3.75 -1.19
C -0.47 3.65 0.91
F 1.54 -4.76 -0.13
C -0.30 1.14 0.50
H -1.21 4.43 1.12
N -0.44 0.17 -1.75
C -0.18 -3.26 -0.69
H 1.04 5.04 0.34
H -0.88 0.25 0.75
H -1.68 2.49 -0.47
N -1.46 -4.37 1.85
C 0.45 0.87 -0.82
H 1.68 1.80 -2.27
H 0.05 3.45 1.85
H 2.09 2.73 0.22
H -0.02 4.58 -0.97
C -1.21 2.37 0.50
C 0.52 4.19 -0.11
C 0.96 2.12 -1.53
H 0.64 -1.52 -0.01
H 0.12 2.55 -2.09
H 0.44 1.25 1.30
H -2.01 2.20 1.22
N -0.25 -6.17 1.36
O -0.89 -3.89 -1.44
C 0.57 -4.01 0.43
C -0.36 -4.89 1.21
N -2.03 -5.34 2.41
O -1.31 -6.49 2.13
SMILES: O=C(N/C=N\C1CCCCCC1)C(F)(F)c1nnon1

40
C16H16N6O2
C -1.93 -0.62 -2.64
H -0.56 2.86 1.17
C -0.90 1.99 0.61
H -1.17 -0.77 2.86
H -3.61 -0.68 0.77
H -3.96 -0.70 -3.33
C 3.90 1.03 2.09
H 0.98 -2.35 4.55
H -0.15 -1.24 0.99
H -1.91 -1.37 -6.80
H -1.97 1.87 0.76
H 0.75 0.53 -1.56
N 3.65 -0.81 3.57
H -0.43 -0.10 -4.19
H 0.73 -0.92 -2.56
N -2.03 -1.11 -4.96
C 1.11 0.87 1.43
N -0.23 0.81 1.11
C 3.07 0.05 2.68
H -0.72 2.17 -0.46
H 4.94 1.05 2.34
C -3.12 -0.65 -0.20
C -1.74 -0.56 -0.25
C 1.94 1.85 0.90
C 1.69 -0.02 2.40
C -3.32 -0.68 -2.46
N 0.92 -0.89 3.10
C 3.31 1.93 1.23
O -1.77 -0.69 2.11
N 2.90 -1.67 4.19
H 1.54 2.56 0.20
C -1.11 -0.56 -1.51
C -1.38 -0.58 -3.99
H 3.91 2.70 0.77
C 0.39 -0.50 -1.62
O -1.35 -0.92 -6.17
H 0.87 -1.05 -0.82
C 1.56 -1.65 3.96
C -0.92 -0.47 1.02
N -3.91 -0.71 -1.27
SMILES: Cc1c(/C=N/O)cncc1[C@H](O)N(C)c1cccc2nncnc12

27
C12H13NO
C 1.38 -0.34 -1.69
C 1.17 -0.13 0.68
C 0.72 -0.69 -0.51
H 4.42 2.10 0.41
H -1.36 0.69 0.56
C -3.38 0.05 1.17
C 2.45 0.55 -1.68
C -3.69 1.45 1.65
C -1.67 -1.35 0.10
H 0.69 -0.40 1.61
H -2.99 1.72 2.44
C -0.39 -1.67 -0.54
H -1.08 -3.56 -1.19
N 3.93 2.04 -0.47
C 2.24 0.75 0.70
O -4.19 -0.85 1.27
H -2.40 -2.15 0.14
H 0.67 -3.14 -1.64
C -0.26 -2.86 -1.16
C -2.03 -0.15 0.59
H 1.04 -0.75 -2.63
H 2.93 0.82 -2.61
H -4.70 1.50 2.02
C 2.90 1.10 -0.48
H 4.57 1.96 -1.24
H 2.58 1.17 1.64
H -3.54 2.16 0.84
SMILES: C=C(/C=C/C(C)=O)c1ccc(N)cc1

27
C12H13NO
C -0.52 -1.84 2.49
C -0.54 2.58 -0.10
C -0.48 -0.11 0.74
C 1.89 -0.75 -1.12
H -0.08 -3.50 -1.66
H 0.77 2.94 1.57
C 0.07 -2.61 -1.05
C 0.23 0.88 1.43
C -0.42 -2.62 0.20
H 2.03 -1.04 -0.08
H 1.68 0.31 -1.18
N -0.60 3.92 -0.49
C -1.25 1.60 -0.79
H -0.59 -1.07 3.25
C 0.20 2.20 1.02
C 0.77 -1.52 -1.78
H -1.78 -0.46 -0.94
H -0.51 -2.87 2.81
H -0.82 4.06 -1.46
H 0.19 4.48 -0.20
H -0.86 -3.54 0.55
O 0.50 -1.33 -2.95
H 2.80 -0.96 -1.68
C -0.46 -1.52 1.18
H 0.83 0.60 2.28
H -1.83 1.88 -1.66
C -1.22 0.28 -0.38
SMILES: C=C(/C=C\C(C)=O)c1ccc(N)cc1